Enthalpies of isomers (calculated, isolated molecules, 298.15 K):

**C8H8N2O2 (±2 kJ/mol)**

isomer: enthalpy above the lowest of these (kJ/mol)
NC(=O)C(=O)c1ccc(N)cc1: 0
CC(=O)c1ncccc1C(N)=O: 24
C=C(C)[C@@H]1C(=O)NC(=O)[C@H]1C#N: 61
C=CN(C(=O)O)c1ccncc1: 74
N#C[C@@H]1C(=O)NC(=O)[C@H]1C1CC1: 96
O=C1N[C@@H](O)[C@H]1c1ccncc1: 104
NCC(=O)C(=O)c1ccncc1: 136
NC(=O)c1cccnc1[C@@H]1CO1: 141
C=C/C=C(\NC(C)=O)C(=O)C#N: 173
C=C(C)c1cccnc1[N+](=O)[O-]: 394
C=C(C)c1ncccc1[N+](=O)[O-]: 396
O=NOc1ncccc1C1CC1: 404

**C13H14O2S (±3 kJ/mol)**

O[C@@H](Cc1ccccc1)[C@@H](O)c1cccs1: 0
COc1ccc([C@@H](O)Cc2cccs2)cc1: 42
C=C/C=C(/C(=O)[S@@](C)=O)c1ccc(C)cc1: 153
C=C/C=C(\C(=O)Cc1ccccc1)[S@@](C)=O: 159
C=C[C@@H](S/C=C/C=O)c1ccc(OC)cc1: 160
CS(=O)(=O)C1(CC#Cc2ccccc2)CC1: 224

**C10H12N2 (±2 kJ/mol)**

CC(C)(C)c1cncc(C#N)c1: 0
N#CCNCCc1ccccc1: 33
C#CC(C)(C)c1ccc(N)cn1: 133
C#Cc1cnc(C(C)(C)C)nc1: 134
C#Cc1cnc(C(C)(C)C)cn1: 158
C#Cc1nccnc1[C@@H](C)CC: 163

**C11H14F3N3O5 (±1.3 kJ/mol)**

CNC(CO)(CO)c1ncc(O)c(/C=N/O)c1OC(F)(F)F: 0
CNC(CO)(CO)c1ncc(O)c(/C=N\O)c1OC(F)(F)F: 21

**C11H17NS (±1 kJ/mol)**

C/N=C(\Cc1cccs1)C(C)(C)C: 0
C/N=C(/Cc1cccs1)C(C)(C)C: 23

**C5H5N3O (±1.7 kJ/mol)**

NC(=O)c1cnccn1: 0
NC(=O)c1cncnc1: 3
Nc1cnc(C=O)cn1: 51
N#Cc1c[nH]c(CO)n1: 65
Nc1cnc(C=O)nc1: 75
N#Cc1nc(CO)c[nH]1: 83
COc1nc(C#N)c[nH]1: 85
COc1c[nH]c(C#N)n1: 113
N#Cc1cc(CO)[nH]n1: 125
COc1cc(C#N)[nH]n1: 154
N#Cc1cc(CN)on1: 218
N#Cc1cc(CN)no1: 222